Computed geometry and vibrations (gas phase, Å, at the energy minimum)

Cc1coc(Cc2ccccc2)n1, C11H11NO:

Harmonic vibrations (cm^-1): 22, 29, 58, 147, 181, 215, 244, 315, 346, 398, 410, 470, 569, 622, 634, 645, 708, 721, 740, 760, 807, 839, 861, 906, 938, 972, 990, 1007, 1012, 1019, 1027, 1051, 1071, 1101, 1136, 1172, 1181, 1201, 1224, 1242, 1300, 1315, 1338, 1361, 1394, 1424, 1473, 1486, 1490, 1502, 1533, 1620, 1635, 1654, 1656, 3049, 3066, 3118, 3120, 3137, 3173, 3175, 3187, 3197, 3208, 3298
Zero-point energy: 122.8 kcal/mol
Entropy at 298.15 K (vibrations below 60 cm^-1 counted as 60): 438.2 J/(mol K)
Rotational constants (GHz): 2.035, 0.426, 0.397

24
C11H11NO
C 1.5893 2.7193 2.8245
C 0.7986 2.2676 1.6512
C -0.5057 2.4543 1.3602
O -0.7748 1.8482 0.1606
C 0.4102 1.3162 -0.2154
C 0.4409 0.5272 -1.4741
C -0.1632 -0.8482 -1.2968
C -1.2305 -1.2664 -2.0852
C -1.7753 -2.5372 -1.9223
C -1.2562 -3.3992 -0.9649
C -0.1907 -2.9854 -0.1700
C 0.3518 -1.7176 -0.3346
N 1.3759 1.5276 0.6173
H 1.9890 1.8640 3.3673
H 2.4312 3.3301 2.5031
H 0.9731 3.3046 3.5033
H -1.3217 2.9547 1.8454
H -0.0976 1.0680 -2.2516
H 1.4843 0.4456 -1.7753
H -1.6397 -0.5953 -2.8292
H -2.6048 -2.8496 -2.5410
H -1.6777 -4.3859 -0.8369
H 0.2171 -3.6510 0.5777
H 1.1765 -1.3919 0.2868

CS(=O)(=O)c1cnoc1OC(=O)[C@@H]1CS[C@@]2(C#N)N[C@H]2C1, C11H11N3O5S2:

Harmonic vibrations (cm^-1): 17, 33, 49, 64, 79, 98, 123, 132, 133, 155, 167, 187, 221, 238, 269, 286, 309, 329, 333, 346, 361, 385, 397, 428, 498, 513, 515, 560, 570, 581, 593, 636, 666, 683, 725, 779, 791, 798, 825, 841, 885, 895, 910, 911, 936, 959, 975, 982, 988, 1011, 1068, 1081, 1119, 1138, 1152, 1176, 1188, 1191, 1205, 1256, 1266, 1288, 1296, 1304, 1334, 1352, 1358, 1374, 1390, 1421, 1454, 1457, 1468, 1470, 1490, 1531, 1643, 1844, 2284, 3052, 3061, 3064, 3078, 3101, 3139, 3148, 3164, 3185, 3257, 3509
Zero-point energy: 142.3 kcal/mol
Entropy at 298.15 K (vibrations below 60 cm^-1 counted as 60): 600.2 J/(mol K)
Rotational constants (GHz): 0.618, 0.136, 0.127

32
C11H11N3O5S2
C 0.4806 3.6282 0.9319
S 1.4424 2.9093 -0.3553
O 2.1449 3.9580 -1.0258
O 0.6085 1.9976 -1.0852
C 2.6281 1.9483 0.4764
C 3.8814 2.3471 1.0152
N 4.5526 1.3385 1.4979
O 3.7380 0.2102 1.2864
C 2.6267 0.6027 0.6815
O 1.7922 -0.3812 0.3308
C 0.4705 -0.2830 0.7527
O 0.1236 0.4962 1.5853
C -0.3641 -1.3025 0.0325
C -0.4221 -0.9713 -1.4609
S -1.0535 -2.3590 -2.4300
C -2.4127 -2.8762 -1.3920
C -3.5860 -3.2570 -2.1472
N -4.5312 -3.5971 -2.7221
N -2.1107 -3.6904 -0.1981
C -2.6589 -2.3495 -0.0151
C -1.7621 -1.3301 0.6308
H 1.1243 4.2651 1.5324
H 0.0342 2.8334 1.5217
H -0.2813 4.2236 0.4327
H 4.3108 3.3346 1.0446
H 0.1281 -2.2700 0.1553
H 0.5700 -0.7835 -1.8655
H -1.0258 -0.0803 -1.6251
H -2.8219 -4.4026 -0.0701
H -3.7042 -2.2728 0.2604
H -1.7113 -1.5454 1.6988
H -2.2113 -0.3412 0.5249